Isomers of C5H7N3O2 (calculated, gas phase, 298.15 K, machine-learned potential, ±0.009 eV):

| isomer | relative enthalpy (eV) |
| --- | --- |
| NCc1ncoc1/C=N\O | 0.039 |
| NCc1ncoc1/C=N/O | 0.000 |